**Conformers, calculated (gas phase, atoms numbered as in the SMILES, hydrogens last, ±0.1 kcal/mol)**

N[C@](O)(CCCl)c1ccccc1:

conformer: shape | ΔE (kcal/mol)
- 1: H13-N1-C2-O3 -69°; N1-C2-O3-H15 62°; N1-C2-C4-C5 178°; C2-C4-C5-Cl6 -179°; N1-C2-C7-C8 -143° | 0.00
- 2: H13-N1-C2-O3 53°; N1-C2-O3-H15 -72°; N1-C2-C4-C5 42°; C2-C4-C5-Cl6 60°; N1-C2-C7-C8 -141° | 0.42
- 3: H13-N1-C2-O3 -72°; N1-C2-O3-H15 67°; N1-C2-C4-C5 61°; C2-C4-C5-Cl6 177°; N1-C2-C7-C8 -154° | 0.89
- 4: H13-N1-C2-O3 64°; N1-C2-O3-H15 -70°; N1-C2-C4-C5 -61°; C2-C4-C5-Cl6 178°; N1-C2-C7-C8 -158° | 1.06
- 5: H13-N1-C2-O3 -55°; N1-C2-O3-H15 -48°; N1-C2-C4-C5 91°; C2-C4-C5-Cl6 -60°; N1-C2-C7-C8 -142° | 1.68

N[C@](O)(CCCl)c1ccco1:

- 1: H12-N1-C2-O3 167°; N1-C2-O3-H14 -36°; N1-C2-C4-C5 177°; C2-C4-C5-Cl6 -176°; N1-C2-C7-C8 -114° | 0.00
- 2: H12-N1-C2-O3 61°; N1-C2-O3-H14 -175°; N1-C2-C4-C5 -166°; C2-C4-C5-Cl6 -68°; N1-C2-C7-C8 26° | 0.46
- 3: H12-N1-C2-O3 60°; N1-C2-O3-H14 160°; N1-C2-C4-C5 63°; C2-C4-C5-Cl6 175°; N1-C2-C7-C8 18° | 0.80
- 4: H12-N1-C2-O3 83°; N1-C2-O3-H14 37°; N1-C2-C4-C5 -72°; C2-C4-C5-Cl6 72°; N1-C2-C7-C8 -138° | 1.13
- 5: H12-N1-C2-O3 44°; N1-C2-O3-H14 68°; N1-C2-C4-C5 61°; C2-C4-C5-Cl6 179°; N1-C2-C7-C8 124° | 1.33

N[C@](O)(CCF)C(F)F:

- 1: H10-N1-C2-O3 67°; N1-C2-O3-H12 66°; N1-C2-C4-C5 72°; C2-C4-C5-F6 -67°; N1-C2-C7-F8 -65° | 0.00
- 2: H10-N1-C2-O3 -164°; N1-C2-O3-H12 29°; N1-C2-C4-C5 65°; C2-C4-C5-F6 -66°; N1-C2-C7-F8 179° | 0.77
- 3: H10-N1-C2-O3 60°; N1-C2-O3-H12 167°; N1-C2-C4-C5 -56°; C2-C4-C5-F6 -73°; N1-C2-C7-F8 -57° | 0.79
- 4: H10-N1-C2-O3 79°; N1-C2-O3-H12 44°; N1-C2-C4-C5 172°; C2-C4-C5-F6 72°; N1-C2-C7-F8 -58° | 1.55
- 5: H10-N1-C2-O3 63°; N1-C2-O3-H12 -167°; N1-C2-C4-C5 -176°; C2-C4-C5-F6 -57°; N1-C2-C7-F8 -55° | 1.67

N[C@](O)(CCF)[C@H]1CO1:

- 1: H10-N1-C2-O3 52°; N1-C2-O3-H12 73°; N1-C2-C4-C5 177°; C2-C4-C5-F6 73°; N1-C2-C7-C8 -149°; hydrogen bond O3-H···O9 2.21 Å | 0.00
- 2: H10-N1-C2-O3 61°; N1-C2-O3-H12 72°; N1-C2-C4-C5 72°; C2-C4-C5-F6 -66°; N1-C2-C7-C8 -152°; hydrogen bond O3-H···O9 2.21 Å | 0.42
- 3: H10-N1-C2-O3 49°; N1-C2-O3-H12 73°; N1-C2-C4-C5 63°; C2-C4-C5-F6 179°; N1-C2-C7-C8 -152°; hydrogen bond O3-H···O9 2.21 Å | 1.50
- 4: H10-N1-C2-O3 52°; N1-C2-O3-H12 76°; N1-C2-C4-C5 -57°; C2-C4-C5-F6 -178°; N1-C2-C7-C8 -156°; hydrogen bond O3-H···O9 2.15 Å | 1.53
- 5: H10-N1-C2-O3 -169°; N1-C2-O3-H12 40°; N1-C2-C4-C5 -63°; C2-C4-C5-F6 70°; N1-C2-C7-C8 -29° | 2.44